Electron affinities of radicals, calculated (gas phase, 298.15 K, ±0.4 kcal/mol):

radical: anion | electron affinity (kcal/mol)
[C]#CCNCCO: [C-]#CCNCCO | 74.3
C#CC[N]CCO: C#CC[N-]CCO | 35.5
C#CCNCC[O]: C#CCNCC[O-] | 49.3